Calculated conformers (gas phase, atoms numbered as in the SMILES, hydrogens last, machine-learned potential, ±0.1 kcal/mol):

COc1ccc(C[SiH2]N(C)C)cc1:

conformer: shape, energy above the lowest (kcal/mol)
1: C1-O2-C3-C4 -179°; C5-C6-C7-Si8 81°; C6-C7-Si8-N9 48°; C7-Si8-N9-C10 73°, 0.00
2: C1-O2-C3-C4 179°; C5-C6-C7-Si8 90°; C6-C7-Si8-N9 -53°; C7-Si8-N9-C10 -74°, 0.01
3: C1-O2-C3-C4 0°; C5-C6-C7-Si8 91°; C6-C7-Si8-N9 -53°; C7-Si8-N9-C10 -73°, 0.04
4: C1-O2-C3-C4 -180°; C5-C6-C7-Si8 87°; C6-C7-Si8-N9 -180°; C7-Si8-N9-C10 -77°, 1.05

COc1ccc(C[SiH2]NC(C)=O)cc1:

1: C1-O2-C3-C4 180°; C5-C6-C7-Si8 95°; C6-C7-Si8-N9 -43°; C7-Si8-N9-C10 -57°; Si8-N9-C10-C11 171°, 0.00
2: C1-O2-C3-C4 179°; C5-C6-C7-Si8 82°; C6-C7-Si8-N9 42°; C7-Si8-N9-C10 57°; Si8-N9-C10-C11 -171°, 0.01
3: C1-O2-C3-C4 0°; C5-C6-C7-Si8 86°; C6-C7-Si8-N9 46°; C7-Si8-N9-C10 58°; Si8-N9-C10-C11 -174°, 0.02
4: C1-O2-C3-C4 180°; C5-C6-C7-Si8 83°; C6-C7-Si8-N9 45°; C7-Si8-N9-C10 58°; Si8-N9-C10-C11 -178°, 0.25

COc1ccc(C[SiH2]c2cccs2)cc1:

1: C1-O2-C3-C4 -1°; C5-C6-C7-Si8 86°; C6-C7-Si8-C9 -58°; C7-Si8-C9-C10 91°, 0.00
2: C1-O2-C3-C4 -1°; C5-C6-C7-Si8 85°; C6-C7-Si8-C9 -56°; C7-Si8-C9-C10 101°, 0.02
3: C1-O2-C3-C4 0°; C5-C6-C7-Si8 -91°; C6-C7-Si8-C9 57°; C7-Si8-C9-C10 -103°, 0.02
4: C1-O2-C3-C4 -179°; C5-C6-C7-Si8 -90°; C6-C7-Si8-C9 57°; C7-Si8-C9-C10 -84°, 0.04
5: C1-O2-C3-C4 180°; C5-C6-C7-Si8 84°; C6-C7-Si8-C9 -60°; C7-Si8-C9-C10 87°, 0.08

COc1ccc(C[SiH3])cc1:

1: C1-O2-C3-C4 0°; C5-C6-C7-Si8 -89°, 0.00
2: C1-O2-C3-C4 2°; C5-C6-C7-Si8 95°, 0.02
3: C1-O2-C3-C4 88°; C5-C6-C7-Si8 -88°, 2.82